Geometry (calculated, isolated molecules, Å, at the energy minimum)

CCN1C[C@@H](Cl)CC1=O, C6H10ClNO:

Rotational constants (GHz): 2.382, 0.926, 0.785

19
CCN1C[C@@H](Cl)CC1=O C6H10ClNO
H -1.5394 -1.3626 -0.0762
H 0.5209 -1.8700 1.3233
O 1.1082 1.8419 1.0552
H 1.5542 -0.4931 1.7205
H -0.5339 2.2430 -1.2580
Cl -3.0936 0.6862 0.8192
C -1.9058 0.7459 -0.5210
C 1.0511 -1.0119 0.9071
N 0.0699 -0.0900 0.3814
C 0.2140 1.2605 0.4752
C -0.9295 1.8916 -0.3025
H -2.4858 0.8189 -1.4337
H 2.6109 -0.5971 -0.5189
C 2.0591 -1.4562 -0.1416
H 2.7697 -2.1591 0.2906
C -1.0170 -0.4969 -0.4799
H -1.3536 2.7369 0.2290
H -0.6671 -0.7385 -1.4898
H 1.5677 -1.9496 -0.9800

CCN1C[C@@H](N(C)C)CC1=O, C8H16N2O:

Rotational constants (GHz): 2.043, 0.670, 0.543

27
CCN1C[C@@H](N(C)C)CC1=O C8H16N2O
H 3.0457 3.2629 -1.1231
H 1.4447 3.4213 -0.3938
O -1.1134 2.2922 -1.8452
H 1.0974 0.2532 0.8293
C 0.1014 -2.3958 1.5611
C -1.5571 0.4202 -0.3291
H -2.3991 -2.6487 0.6601
C -2.2046 -1.8613 1.4052
H -0.7419 -1.5177 -0.7964
N -0.8546 -1.3316 1.3018
C -0.6305 -0.7509 -0.0103
H 0.0303 -3.2078 0.8202
H -2.4780 0.1509 -0.8385
H 1.5155 -0.8411 -0.5052
C 2.2204 2.7112 -0.6752
H -2.9341 -1.0673 1.2650
H 2.5903 2.2252 0.2272
H -0.0868 -2.8151 2.5473
H 2.4401 1.0004 -1.9826
H 1.1171 -2.0060 1.5491
H -2.3479 -2.2856 2.3969
C 1.6631 1.6960 -1.6617
C -0.7210 1.3414 -1.1971
H -1.8105 0.9595 0.5863
C 0.7698 -0.1333 -0.1418
H 1.2719 2.2025 -2.5416
N 0.5720 0.9254 -1.1078

CCN1C[C@@H](NC(C)=O)CC1=O, C8H14N2O2:

Rotational constants (GHz): 1.665, 0.535, 0.477

26
CCN1C[C@@H](NC(C)=O)CC1=O C8H14N2O2
H 1.0019 -4.0854 2.3270
C 0.3597 -3.2154 2.2189
C 0.9907 -2.2754 1.2231
H -0.5933 2.3057 1.3032
N -0.4759 1.0837 -0.3569
H 1.1351 0.4698 0.8583
C -0.2753 3.5429 -0.4427
H -0.5952 3.5762 -1.4829
C -0.8805 2.3319 0.2510
H 1.6050 1.0631 -0.7431
H -1.9666 2.3674 0.1916
H -0.6002 4.4600 0.0465
C 0.6718 -0.9043 -0.7743
H 0.0579 -0.4034 -2.7921
O -2.3057 0.8349 -1.7226
H -1.0223 -1.5635 -2.0270
C -0.3938 -0.6952 -1.8435
H 0.8134 3.5130 -0.4135
H -0.6393 -3.5343 1.9304
C -1.2092 0.4830 -1.3308
O 2.1561 -1.9242 1.3024
H -0.7845 -2.1061 0.2135
H 1.6156 -1.2824 -1.1583
C 0.8437 0.5054 -0.1892
H 0.3099 -2.7155 3.1842
N 0.1809 -1.8319 0.2265

CCN1C[C@@H](O)CC1=O, C6H11NO2:

Rotational constants (GHz): 2.662, 1.279, 1.013

20
CCN1C[C@@H](O)CC1=O C6H11NO2
C 1.6782 0.1914 -1.1406
C 0.6139 -0.6832 -1.7944
H -1.0073 -1.2538 2.2474
H 1.0049 -1.6164 -2.1883
N -0.2802 0.3200 0.1038
H 0.1505 -0.0247 2.7779
H -2.1889 0.4994 0.8727
H 2.4458 -0.4102 -0.6507
H -0.3458 0.8087 -2.5890
O 1.3030 1.9175 0.5636
O -0.0034 -0.0364 -2.8932
C -1.1603 0.6434 1.2059
C -0.8727 -0.1907 2.4451
H 2.1639 0.8645 -1.8414
H -1.5463 0.0882 3.2539
C 0.9230 0.9460 -0.0592
C -0.3792 -0.9153 -0.6516
H -1.0138 1.6998 1.4207
H -0.0970 -1.7842 -0.0484
H -1.3883 -1.0639 -1.0340